**Deprotonation enthalpies of CC(C)C1CCCC(N)N1, calculated (isolated molecules, 298.15 K, ±2 kJ/mol)**

{"ion_formed": "CC(C)C1CCCC(N)[N-]1", "atom": "N", "deprotonation_enthalpy_kj_per_mol": 1596}
{"ion_formed": "CC(C)C1CCCC([NH-])N1", "atom": "N", "deprotonation_enthalpy_kj_per_mol": 1632}